Computed enthalpies of isomers (isolated molecules, 298.15 K):

C5H7FO3 (±1.7 kJ/mol)

isomer: ΔH relative to the lowest isomer listed (kJ/mol)
COC(=O)CCC(=O)F: 0
O=C1O[C@H](F)C[C@H]1CO: 30
O=C[C@H](CF)CC(=O)O: 49
CC(=O)O[C@H](F)CC=O: 54
O=C(F)CC(=O)CCO: 55
COC(=O)C[C@H](F)C=O: 90
CO[C@H]1C[C@H](F)C(=O)O1: 91
O=CCOC(=O)CCF: 95
O=C(O)/C=C/OCCF: 108
C=CCOC(=O)[C@H](O)F: 117
O=C(CO)CC(=O)CF: 121
C=C[C@H](O)C(=O)OCF: 125

C15H16O (±1.1 kJ/mol)

c1ccc([C@H]2CC[C@@H](c3ccco3)C2)cc1: 0
c1ccc([C@H]2CC[C@H](c3ccco3)C2)cc1: 1

C4H5ClO (±1.2 kJ/mol)

C=CCC(=O)Cl: 0
O=CC/C=C\Cl: 43
CC#C[C@H](O)Cl: 127
C=C[C@H]1O[C@@H]1Cl: 131
Cl/C=C\[C@H]1CO1: 139
OC=C=CCCl: 139
OCC#CCCl: 156
C#CCOCCl: 180

C7H8BClO (±1.9 kJ/mol)

ClCBOc1ccccc1: 0
ClBCOc1ccccc1: 60

C6H14 (±1.2 kJ/mol)

CC(C)C(C)C: 0
CCCC(C)C: 2
CCC(C)CC: 5
CCCCCC: 7

C16H22ClN3O2S2 (±4 kJ/mol)

CC(=O)[C@]12CC[C@@H]([C@H](CN)Oc3cc(Cl)ccc3N)[C@@]1(N)SCS2: 0
NC(=O)[C@H]1[C@H](S)[C@@H]2CCC[C@H](OC[C@@H]3c4snnc4CC[C@H]3Cl)[C@@H]21: 57
Cc1cnc(C[C@]2(/C=C/S)[C@H](Cl)CSC[C@]2(/C=N/O)CCO)cn1: 263

C6H13NO2 (±0.8 kJ/mol)

NC[C@H](O)[C@H](O)C1CC1: 0
NC[C@H](O)[C@@H](O)C1CC1: 2

C6H9F4N (±0.9 kJ/mol)

CN(/C=C/C(F)(F)F)CCF: 0
CN(/C=C\C(F)(F)F)CCF: 21